## Conformers, computed (gas phase, atoms numbered as in the SMILES, hydrogens last, ±0.4 kJ/mol)

### O=C(O)C1CCN(C2CC2)CC1

{"conformer": "1", "shape": "O1-C2-O3-H13 1°; O1-C2-C4-C5 -111°; C6-N7-C8-C9 83°; C2 on C4 equatorial; C8 on N7 equatorial", "delta_e_kj_per_mol": 0.00}
{"conformer": "2", "shape": "O1-C2-O3-H13 -1°; O1-C2-C4-C5 105°; C6-N7-C8-C9 82°; C2 on C4 equatorial; C8 on N7 axial", "delta_e_kj_per_mol": 10.23}
{"conformer": "3", "shape": "O1-C2-O3-H13 0°; O1-C2-C4-C5 -8°; C6-N7-C8-C9 -74°; C2 on C4 equatorial; C8 on N7 equatorial", "delta_e_kj_per_mol": 18.79}
{"conformer": "4", "shape": "O1-C2-O3-H13 179°; O1-C2-C4-C5 108°; C6-N7-C8-C9 -153°; C2 on C4 equatorial; C8 on N7 equatorial", "delta_e_kj_per_mol": 21.17}
{"conformer": "5", "shape": "O1-C2-O3-H13 -180°; O1-C2-C4-C5 118°; C6-N7-C8-C9 153°; C2 on C4 equatorial; C8 on N7 equatorial", "delta_e_kj_per_mol": 22.94}

### Nc1ccc(CC(=S)OCCCl)cc1

{"conformer": "1", "shape": "H15-N1-C2-C3 -156°; C4-C5-C6-C7 78°; C5-C6-C7-S8 92°; C6-C7-O9-C10 173°; C7-O9-C10-C11 -83°", "delta_e_kj_per_mol": 0.00}
{"conformer": "2", "shape": "H15-N1-C2-C3 156°; C4-C5-C6-C7 -101°; C5-C6-C7-S8 97°; C6-C7-O9-C10 174°; C7-O9-C10-C11 -179°", "delta_e_kj_per_mol": 0.49}
{"conformer": "3", "shape": "H15-N1-C2-C3 157°; C4-C5-C6-C7 93°; C5-C6-C7-S8 104°; C6-C7-O9-C10 176°; C7-O9-C10-C11 -178°", "delta_e_kj_per_mol": 0.85}
{"conformer": "4", "shape": "H15-N1-C2-C3 -26°; C4-C5-C6-C7 94°; C5-C6-C7-S8 104°; C6-C7-O9-C10 175°; C7-O9-C10-C11 -174°", "delta_e_kj_per_mol": 2.16}
{"conformer": "5", "shape": "H15-N1-C2-C3 -157°; C4-C5-C6-C7 89°; C5-C6-C7-S8 104°; C6-C7-O9-C10 177°; C7-O9-C10-C11 84°", "delta_e_kj_per_mol": 2.40}

### N#CC[C@@H]1C[C@H]1c1ccncc1

{"conformer": "1", "shape": "C2-C3-C4-C5 -83°; C5-C6-C7-C8 33°", "delta_e_kj_per_mol": 0.00}
{"conformer": "2", "shape": "C2-C3-C4-C5 147°; C5-C6-C7-C8 146°", "delta_e_kj_per_mol": 2.81}
{"conformer": "3", "shape": "C2-C3-C4-C5 35°; C5-C6-C7-C8 129°", "delta_e_kj_per_mol": 3.86}
{"conformer": "4", "shape": "C2-C3-C4-C5 -83°; C5-C6-C7-C8 128°", "delta_e_kj_per_mol": 6.19}